**Bond lengths and angles (computed, gas phase, atoms numbered as in the SMILES, hydrogens last)**

FC(F)(F)O[C@H]1c2ccccc2CN[C@@H]1SCOc1nnno1

| bond | length (Å) |
| --- | --- |
| F1-C2 | 1.340 |
| C2-F3 | 1.319 |
| C2-F4 | 1.339 |
| C2-O5 | 1.338 |
| O5-C6 | 1.459 |
| C6-C7 | 1.500 |
| C7:C8 | 1.396 |
| C8:C9 | 1.385 |
| C9:C10 | 1.394 |
| C10:C11 | 1.386 |
| C11:C12 | 1.396 |
| C12-C13 | 1.509 |
| C13-N14 | 1.459 |
| N14-C15 | 1.445 |
| C15-S16 | 1.824 |
| S16-C17 | 1.772 |
| C17-O18 | 1.455 |
| O18-C19 | 1.307 |
| C19:N20 | 1.304 |
| N20:N21 | 1.372 |
| N21:N22 | 1.246 |
| N22:O23 | 1.444 |
| C15-C6 | 1.525 |
| O23:C19 | 1.316 |
| C12:C7 | 1.393 |

| angle | value (degrees) |
| --- | --- |
| F1-C2-F3 | 108.4 |
| F1-C2-F4 | 106.3 |
| F1-C2-O5 | 112.7 |
| F3-C2-F4 | 108.4 |
| F3-C2-O5 | 108.5 |
| F4-C2-O5 | 112.4 |
| C2-O5-C6 | 115.2 |
| O5-C6-C7 | 107.4 |
| O5-C6-C15 | 106.6 |
| C7-C6-C15 | 112.5 |
| C6-C7-C8 | 119.4 |
| C6-C7-C12 | 120.3 |
| C8-C7-C12 | 120.2 |
| C7-C8-C9 | 120.5 |

CC(C)[C@H](NC(=O)c1ccccc1)C(F)(F)F

| bond | length (Å) |
| --- | --- |
| C1-C2 | 1.525 |
| C2-C3 | 1.525 |
| C2-C4 | 1.537 |
| C4-N5 | 1.441 |
| N5-C6 | 1.365 |
| C6=O7 | 1.218 |
| C6-C8 | 1.495 |
| C8:C9 | 1.394 |
| C9:C10 | 1.388 |
| C10:C11 | 1.392 |
| C11:C12 | 1.390 |
| C12:C13 | 1.390 |
| C4-C14 | 1.520 |
| C14-F15 | 1.335 |
| C14-F16 | 1.334 |
| C14-F17 | 1.345 |
| C13:C8 | 1.395 |

| angle | value (degrees) |
| --- | --- |
| C1-C2-C3 | 110.5 |
| C1-C2-C4 | 109.0 |
| C3-C2-C4 | 113.8 |
| C2-C4-N5 | 113.9 |
| C2-C4-C14 | 114.0 |
| N5-C4-C14 | 108.0 |
| C4-N5-C6 | 121.6 |
| N5-C6-O7 | 122.5 |
| N5-C6-C8 | 115.5 |
| O7-C6-C8 | 122.0 |
| C6-C8-C9 | 117.4 |
| C6-C8-C13 | 122.9 |
| C9-C8-C13 | 119.7 |
| C8-C9-C10 | 120.1 |

OC[N@]1C[C@@H]1c1ccc(Cl)cc1

| bond | length (Å) |
| --- | --- |
| O1-C2 | 1.403 |
| C2-N3 | 1.449 |
| N3-C4 | 1.461 |
| C4-C5 | 1.483 |
| C5-C6 | 1.492 |
| C6:C7 | 1.396 |
| C7:C8 | 1.388 |
| C8:C9 | 1.389 |
| C9-Cl10 | 1.732 |
| C9:C11 | 1.386 |
| C11:C12 | 1.391 |
| C5-N3 | 1.474 |
| C12:C6 | 1.393 |

| angle | value (degrees) |
| --- | --- |
| O1-C2-N3 | 109.9 |
| C2-N3-C4 | 114.9 |
| C2-N3-C5 | 117.2 |
| C4-N3-C5 | 60.7 |
| N3-C4-C5 | 60.1 |
| C4-C5-C6 | 120.9 |
| C4-C5-N3 | 59.2 |
| C6-C5-N3 | 121.8 |
| C5-C6-C7 | 119.8 |
| C5-C6-C12 | 121.4 |
| C7-C6-C12 | 118.8 |
| C6-C7-C8 | 120.9 |
| C7-C8-C9 | 119.2 |
| C8-C9-Cl10 | 119.4 |